## Dissociation curves, computed (isolated molecules, molecules kept rigid in the shapes that they have in contact, zero with the same shapes far apart, from a machine-learned potential, ±0.1 kcal/mol)

### CNC(N)=S and fluoromethane, CF, S···H

distance (Å)	interaction energy (kcal/mol)
2.47	-2.4
2.67	-5.8
2.87	-6.5
3.07	-6.1
3.27	-5.4
3.57	-4.2
3.87	-3.2
4.37	-2.1
4.87	-1.4
5.87	-0.7
6.87	-0.4
8.87	-0.2

### OCCC1C=C1 and hydrogen sulfide, S, O···S

distance (Å)	interaction energy (kcal/mol)
3.03	-1.6
3.23	-3.5
3.43	-3.9
3.63	-3.6
3.83	-3.2
4.13	-2.4
4.43	-1.8
4.93	-1.1
5.43	-0.7
6.43	-0.3
7.43	-0.2
9.43	-0.1